**Bond strengths, computed (gas phase, 298.15 K, ±0.5 kcal/mol)**

Cc1ccc(CC(O)C(O)C(C)(C)C)cc1

bond: radicals formed; bond dissociation enthalpy (kcal/mol)
- C-C: [CH2]c1ccc(C)cc1 + CC(C)(C)C(O)[CH]O; 74.1
- C-C: Cc1ccc(CC(O)[CH]O)cc1 + C[C](C)C; 81.6
- C-C: Cc1ccc(C[CH]O)cc1 + CC(C)(C)[CH]O; 83.8
- C-C: C[C](C)C(O)C(O)Cc1ccc(C)cc1 + [CH3]; 85.4
- C-H: Cc1ccc([CH]C(O)C(O)C(C)(C)C)cc1 + [H]; 89.2
- C-H: [CH2]c1ccc(CC(O)C(O)C(C)(C)C)cc1 + [H]; 90.6
- C-H: Cc1ccc(CC(O)[C](O)C(C)(C)C)cc1 + [H]; 93.0
- C-H: Cc1ccc(C[C](O)C(O)C(C)(C)C)cc1 + [H]; 93.6
- C-O: Cc1ccc(CC(O)[CH]C(C)(C)C)cc1 + [OH]; 96.4
- C-O: Cc1ccc(C[CH]C(O)C(C)(C)C)cc1 + [OH]; 96.6
- C-H: [CH2]C(C)(C)C(O)C(O)Cc1ccc(C)cc1 + [H]; 101.2
- C-C: [CH3] + CC(C)(C)C(O)C(O)Cc1cc[c]cc1; 103.5
- C-C: Cc1cc[c]cc1 + [CH2]C(O)C(O)C(C)(C)C; 104.9
- O-H: Cc1ccc(CC([O])C(O)C(C)(C)C)cc1 + [H]; 105.0
- O-H: Cc1ccc(CC(O)C([O])C(C)(C)C)cc1 + [H]; 105.7
- C-H: Cc1c[c]c(CC(O)C(O)C(C)(C)C)cc1 + [H]; 112.4
- C-H: Cc1[c]cc(CC(O)C(O)C(C)(C)C)cc1 + [H]; 112.5

N#CC(O)C(O)CC(F)F

- C-C: N#C[CH]O + O[CH]CC(F)F; 75.4
- C-H: N#C[C](O)C(O)CC(F)F + [H]; 87.5
- C-O: N#C[CH]C(O)CC(F)F + [OH]; 87.7
- C-C: N#CC(O)[CH]O + [CH2]C(F)F; 90.2
- C-H: N#CC(O)[C](O)CC(F)F + [H]; 95.6
- C-C: [CH2]C(O)C(O)C#N + F[CH]F; 95.9
- C-O: N#CC(O)[CH]CC(F)F + [OH]; 97.2
- C-H: N#CC(O)C(O)C[C](F)F + [H]; 102.7
- C-H: N#CC(O)C(O)[CH]C(F)F + [H]; 103.4
- O-H: N#CC(O)C([O])CC(F)F + [H]; 108.5
- O-H: N#CC([O])C(O)CC(F)F + [H]; 109.0
- C-C: [C]#N + O[CH]C(O)CC(F)F; 112.8
- C-F: N#CC(O)C(O)C[CH]F + [F]; 121.1

N#CC(O)C(O)CCc1ccccc1

- C-C: N#C[CH]O + O[CH]CCc1ccccc1; 76.8
- C-C: [CH2]C(O)C(O)C#N + [CH2]c1ccccc1; 78.6
- C-H: N#C[C](O)C(O)CCc1ccccc1 + [H]; 86.2
- C-O: N#C[CH]C(O)CCc1ccccc1 + [OH]; 87.1
- C-H: N#CC(O)C(O)C[CH]c1ccccc1 + [H]; 87.8
- C-C: N#CC(O)[CH]O + [CH2]Cc1ccccc1; 89.3
- C-H: N#CC(O)[C](O)CCc1ccccc1 + [H]; 95.3
- C-O: N#CC(O)[CH]CCc1ccccc1 + [OH]; 97.3
- C-H: N#CC(O)C(O)[CH]Cc1ccccc1 + [H]; 99.7
- C-C: [CH2]CC(O)C(O)C#N + [c]1ccccc1; 103.5
- O-H: N#CC(O)C([O])CCc1ccccc1 + [H]; 107.1
- O-H: N#CC([O])C(O)CCc1ccccc1 + [H]; 108.7
- C-H: N#CC(O)C(O)CCc1[c]cccc1 + [H]; 112.9
- C-H: N#CC(O)C(O)CCc1c[c]ccc1 + [H]; 112.9
- C-C: [C]#N + O[CH]C(O)CCc1ccccc1; 113.3
- C-H: N#CC(O)C(O)CCc1cc[c]cc1 + [H]; 113.3

N#CCC(O)C(O)C1CO1

- C-C: [CH2]C#N + O[CH]C(O)C1CO1; 80.8
- C-C: N#CC[CH]O + O[CH]C1CO1; 83.9
- C-H: N#CCC(O)[C](O)C1CO1 + [H]; 92.9
- C-H: N#C[CH]C(O)C(O)C1CO1 + [H]; 95.1
- C-C: N#CCC(O)[CH]O + [CH]1CO1; 95.1
- C-H: N#CC[C](O)C(O)C1CO1 + [H]; 95.8
- C-O: N#CCC(O)[CH]C1CO1 + [OH]; 96.0
- C-O: N#CC[CH]C(O)C1CO1 + [OH]; 98.8
- C-H: N#CCC(O)C(O)[C]1CO1 + [H]; 104.7
- C-H: N#CCC(O)C(O)C1[CH]O1 + [H]; 105.2
- O-H: N#CCC([O])C(O)C1CO1 + [H]; 109.3
- O-H: N#CCC(O)C([O])C1CO1 + [H]; 109.8
- C-C: [C]#N + [CH2]C(O)C(O)C1CO1; 121.9

N#CCC(O)C(O)C=O

- C-C: N#CC[CH]O + O=C[CH]O; 69.9
- C-C: [CH2]C#N + O=CC(O)[CH]O; 79.7
- C-H: N#CCC(O)[C](O)C=O + [H]; 81.2
- C-C: N#CCC(O)[CH]O + [CH]=O; 81.6
- C-O: N#CCC(O)[CH]C=O + [OH]; 89.8
- C-H: N#CCC(O)C(O)[C]=O + [H]; 92.5
- C-H: N#C[CH]C(O)C(O)C=O + [H]; 95.0
- C-H: N#CC[C](O)C(O)C=O + [H]; 95.4
- C-O: N#CC[CH]C(O)C=O + [OH]; 98.8
- O-H: N#CCC(O)C([O])C=O + [H]; 109.6
- O-H: N#CCC([O])C(O)C=O + [H]; 110.0
- C-C: [C]#N + [CH2]C(O)C(O)C=O; 121.1

N#CCC(O)C(O)COC(F)(F)F

- C-C: [CH2]C#N + O[CH]C(O)COC(F)(F)F; 79.8
- C-C: N#CC[CH]O + O[CH]COC(F)(F)F; 86.0
- C-C: N#CCC(O)[CH]O + [CH2]OC(F)(F)F; 88.1
- C-H: N#C[CH]C(O)C(O)COC(F)(F)F + [H]; 95.3
- C-H: N#CCC(O)[C](O)COC(F)(F)F + [H]; 95.9
- C-H: N#CC[C](O)C(O)COC(F)(F)F + [H]; 96.3
- C-O: N#CC[CH]C(O)COC(F)(F)F + [OH]; 97.9
- C-O: N#CCC(O)[CH]COC(F)(F)F + [OH]; 98.7
- C-O: [CH2]C(O)C(O)CC#N + [O]C(F)(F)F; 99.4
- C-H: N#CCC(O)C(O)[CH]OC(F)(F)F + [H]; 100.7
- C-O: N#CCC(O)C(O)C[O] + F[C](F)F; 103.1
- O-H: N#CCC([O])C(O)COC(F)(F)F + [H]; 108.4
- O-H: N#CCC(O)C([O])COC(F)(F)F + [H]; 109.2
- C-C: [C]#N + [CH2]C(O)C(O)COC(F)(F)F; 121.6
- C-F: N#CCC(O)C(O)CO[C](F)F + [F]; 128.1